**Isomers (computed, gas phase, 298.15 K, ±0.02 eV)**

C7H8O4S

| isomer | enthalpy above the lowest of these (eV) |
| --- | --- |
| C#CCC(=O)OC(=O)C[S@@](C)=O | 0.314 |
| C=C/C=C(\C=O)C(=O)S(C)(=O)=O | 0.099 |
| C#C[C@@H]1C[C@@H](S(C)(=O)=O)C(=O)O1 | 0.000 |

C11H21ClO2S

| isomer | enthalpy above the lowest of these (eV) |
| --- | --- |
| CC(C)O[C@@]1(Cl)CCC[C@@H](OCCS)C1 | 0.412 |
| C[C@@H]1C[C@@H](C(C)(C)C)[C@H](S(C)(=O)=O)[C@H]1Cl | 0.000 |

C7H7NO3

| isomer | enthalpy above the lowest of these (eV) |
| --- | --- |
| COc1cnccc1C(=O)O | 0.726 |
| COC(=O)c1ccncc1O | 0.351 |
| O=C(O)c1cnccc1CO | 0.254 |
| CC(=O)Oc1cccc(O)n1 | 0.000 |